# Computed geometry (isolated molecules, Å, at the energy minimum)

## C=C[C@@H](OC#N)B(O)O, C4H6BNO3

15
C4H6BNO3
C -1.5451 -0.9038 -1.3897
C -1.1006 -0.3287 -0.2745
C 0.3202 0.0832 -0.0936
O 0.4010 1.5662 0.0227
C 0.0423 2.1953 -1.0454
N -0.2662 2.7810 -1.9987
B 1.0087 -0.4751 1.2291
O 1.1198 -1.8184 1.3387
O 1.4649 0.3453 2.2047
H -2.5757 -1.2094 -1.4916
H -0.8836 -1.0877 -2.2255
H -1.7744 -0.1402 0.5528
H 0.9004 -0.1955 -0.9754
H 1.5500 -2.0853 2.1541
H 1.3384 1.2730 1.9923

Rotational constants (GHz): 2.378, 1.175, 0.835

## CO[C@@H]1C[N@]1CO, C4H9NO2

16
C4H9NO2
C 0.0997 1.7441 1.1549
O 0.0153 0.3422 1.3891
C -0.9072 -0.2615 0.5630
C -0.7331 -1.7034 0.3397
N -0.5119 -0.7504 -0.7609
C 0.8760 -0.5769 -1.1375
O 1.0238 0.5905 -1.9074
H 0.8074 2.1373 1.8774
H -0.8737 2.2155 1.3098
H 0.4468 1.9493 0.1419
H -1.8934 0.1899 0.5858
H -1.5784 -2.3660 0.2301
H 0.1501 -2.1288 0.8020
H 1.1697 -1.4666 -1.6991
H 1.5369 -0.4569 -0.2775
H 0.3720 0.5416 -2.6114

Rotational constants (GHz): 3.359, 2.592, 1.661

## CSc1cccc(Br)c1C(=O)O, C8H7BrO2S

19
C8H7BrO2S
C 1.9503 2.0352 -0.2510
S 0.3600 1.9019 -1.1049
C -0.4128 0.6679 -0.0939
C -1.2944 1.0460 0.9158
C -1.9183 0.0823 1.6992
C -1.6692 -1.2666 1.4835
C -0.7957 -1.6411 0.4706
Br -0.4599 -3.4774 0.1929
C -0.1659 -0.6906 -0.3257
C 0.8007 -1.0951 -1.3950
O 1.9945 -1.1157 -1.2539
O 0.1776 -1.4410 -2.5290
H 2.4822 1.0890 -0.2975
H 1.7996 2.3453 0.7796
H 2.5130 2.8009 -0.7801
H -1.4849 2.0974 1.0756
H -2.6002 0.3805 2.4823
H -2.1452 -2.0245 2.0871
H 0.8686 -1.6945 -3.1558

Rotational constants (GHz): 1.000, 0.442, 0.339

## CC(=O)Nc1nnnc2c1CC[C@@H]1NCC[C@H]21, C11H15N5O

32
C11H15N5O
C -4.0253 2.8013 0.6714
C -2.7564 1.9928 0.7450
O -1.7060 2.4382 1.1521
N -2.8980 0.6850 0.3111
C -1.9449 -0.3097 0.5752
N -2.4559 -1.3827 1.1856
N -1.6737 -2.3870 1.5268
N -0.3743 -2.3306 1.3246
C 0.1542 -1.2923 0.6599
C -0.6130 -0.2301 0.1952
C 0.0364 0.8333 -0.6320
C 1.3875 1.1668 -0.0078
C 2.3025 -0.0490 -0.0350
N 2.7552 -0.3185 -1.4036
C 3.1255 -1.7285 -1.4429
C 1.9299 -2.3662 -0.7574
C 1.6254 -1.3806 0.3971
H -4.6308 2.5291 -0.1902
H -3.7661 3.8536 0.6291
H -4.6087 2.6235 1.5748
H -3.8406 0.3250 0.3111
H 0.2076 0.4390 -1.6371
H -0.5895 1.7143 -0.7059
H 1.2334 1.5070 1.0179
H 1.8653 1.9805 -0.5551
H 3.1516 0.1264 0.6371
H 3.5190 0.2911 -1.6625
H 4.0443 -1.9443 -0.8802
H 3.2606 -2.0661 -2.4688
H 1.0906 -2.3936 -1.4527
H 2.1082 -3.3746 -0.3940
H 2.0859 -1.7534 1.3113

Rotational constants (GHz): 0.904, 0.338, 0.265

## CP(C)CC(C)(C)c1cc(Cl)ccc1NC(=O)CS(C)(=O)=O, C15H23ClNO3PS

45
C15H23ClNO3PS
C 1.7378 3.2320 -2.0141
P 1.1338 1.5257 -2.3325
C -0.6683 1.8551 -2.1774
C 1.5247 0.8252 -0.6601
C 1.4726 -0.7170 -0.5492
C 1.7150 -1.1534 0.9038
C 2.6570 -1.2596 -1.3567
C 0.1401 -1.2881 -1.0559
C 0.1321 -2.0854 -2.2038
C -1.0343 -2.6474 -2.6983
Cl -0.9609 -3.6274 -4.1238
C -2.2477 -2.4358 -2.0694
C -2.2729 -1.6358 -0.9393
C -1.1059 -1.0619 -0.4324
N -1.2261 -0.1764 0.6677
C -2.1743 -0.2331 1.6413
O -2.9844 -1.1276 1.7911
C -2.2054 0.9701 2.5792
S -0.7055 1.2932 3.4730
C -0.3770 -0.2279 4.3013
O -0.9808 2.3003 4.4493
O 0.3305 1.5117 2.4963
H 1.3466 3.6330 -1.0770
H 2.8262 3.2372 -1.9742
H 1.4273 3.8818 -2.8317
H -0.9702 2.5005 -3.0023
H -1.2352 0.9287 -2.2528
H -0.9127 2.3556 -1.2372
H 0.9258 1.3332 0.0999
H 2.5550 1.1249 -0.4448
H 1.7434 -2.2422 0.9630
H 0.9556 -0.7877 1.5864
H 2.6755 -0.7647 1.2442
H 3.5769 -0.8732 -0.9178
H 2.6264 -0.9412 -2.3976
H 2.7003 -2.3478 -1.3172
H 1.0475 -2.2822 -2.7357
H -3.1545 -2.8731 -2.4586
H -3.2086 -1.4504 -0.4389
H -0.5389 0.5543 0.7663
H -3.0007 0.8146 3.3026
H -2.3825 1.8975 2.0318
H -1.1865 -0.4309 4.9965
H 0.5587 -0.0787 4.8354
H -0.2753 -1.0258 3.5696

Rotational constants (GHz): 0.307, 0.150, 0.123

## C[C@@H]1C[C@@H](/C=N/c2ccncn2)[C@H]2C[C@@H]3CNCC[C@@H]3[C@@H]21, C17H24N4

45
C17H24N4
C -1.1317 -0.1801 -3.3937
C 0.0021 0.1069 -2.4168
C 0.9318 -1.1351 -2.2405
C 0.6983 -1.7279 -0.8240
C 1.7948 -1.4674 0.1533
N 2.6899 -0.5749 -0.0209
C 3.5710 -0.3521 1.0487
C 4.9016 -0.0394 0.7753
C 5.7217 0.1961 1.8613
N 5.2796 0.1519 3.1247
C 3.9910 -0.1412 3.2648
N 3.1064 -0.3981 2.2989
C -0.5873 -1.0063 -0.3604
C -0.9874 -0.7318 1.0970
C -1.4171 0.7638 1.1057
C -2.6408 1.0656 1.9542
N -3.8397 0.5508 1.3072
C -4.0581 1.2356 0.0397
C -2.9615 0.8331 -0.9331
C -1.5734 1.1765 -0.3848
C -0.4061 0.3776 -0.9681
H -0.7206 -0.4808 -4.3582
H -1.7554 0.6973 -3.5565
H -1.7732 -0.9902 -3.0443
H 0.5832 0.9433 -2.8078
H 0.7015 -1.8845 -2.9985
H 1.9777 -0.8582 -2.3529
H 0.5445 -2.8080 -0.8593
H 1.7735 -2.0478 1.0790
H 5.2566 0.0126 -0.2422
H 6.7679 0.4374 1.7267
H 3.6103 -0.1721 4.2772
H -1.4167 -1.5068 -0.8651
H -1.8147 -1.3681 1.4091
H -0.1648 -0.8809 1.7970
H -0.5859 1.3476 1.5086
H -2.5368 0.5984 2.9348
H -2.7036 2.1545 2.1089
H -4.6370 0.6827 1.9136
H -5.0322 0.9471 -0.3540
H -4.0570 2.3311 0.1627
H -3.1182 1.3319 -1.8900
H -3.0546 -0.2397 -1.1055
H -1.4202 2.2551 -0.4796
H 0.4910 0.7948 -0.4922

Rotational constants (GHz): 0.560, 0.176, 0.146